Conformers (computed, gas phase, atoms numbered as in the SMILES, hydrogens last, machine-learned potential, ±0.004 eV)

**CN(CC(F)F)c1snnc1C#C/N=N\c1ncno1**

conformer: shape, energy above the lowest (eV)
1: C1-N2-C3-C4 -87°; N2-C3-C4-F5 57°; C1-N2-C7-S8 -7°; N14-N15-C16-N17 -1°, 0.000
2: C1-N2-C3-C4 -78°; N2-C3-C4-F5 65°; C1-N2-C7-S8 -5°; N14-N15-C16-N17 -1°, 0.016
3: C1-N2-C3-C4 -86°; N2-C3-C4-F5 64°; C1-N2-C7-S8 177°; N14-N15-C16-N17 2°, 0.048

**CP(C)[C@]1(NO)c2conc2[C@H]1Nc1nsc(CN)c1C(F)F**

1: C1-P2-C4-N5 -85°; P2-C4-N5-O6 40°; C4-N5-O6-H31 103°; C11-C12-N13-C14 -173°; C12-N13-C14-N15 -112°; hydrogen bond O6-H···N15 2.01 Å, 0.000
2: C1-P2-C4-N5 163°; P2-C4-N5-O6 28°; C4-N5-O6-H31 98°; C11-C12-N13-C14 -174°; C12-N13-C14-N15 -108°; hydrogen bond O6-H···N15 1.99 Å, 0.041
3: C1-P2-C4-N5 -36°; P2-C4-N5-O6 -168°; C4-N5-O6-H31 -57°; C11-C12-N13-C14 -177°; C12-N13-C14-N15 -17°, 0.061
4: C1-P2-C4-N5 81°; P2-C4-N5-O6 -73°; C4-N5-O6-H31 -122°; C11-C12-N13-C14 -79°; C12-N13-C14-N15 -14°, 0.107
5: C1-P2-C4-N5 -176°; P2-C4-N5-O6 -63°; C4-N5-O6-H31 -120°; C11-C12-N13-C14 -86°; C12-N13-C14-N15 -13°, 0.126